Computed interaction energies (isolated molecules, molecules kept rigid in the shapes that they have in contact, zero with the same shapes far apart, machine-learned potential, ±0.1 kcal/mol):

OC=O and [H][H] (hydrogen), O···H

| distance (Å) | interaction energy (kcal/mol) |
| --- | --- |
| 2.52 | -0.5 |
| 2.72 | -0.9 |
| 2.92 | -1.0 |
| 3.12 | -1.0 |
| 3.32 | -0.8 |
| 3.62 | -0.6 |
| 3.92 | -0.4 |
| 4.42 | -0.2 |
| 4.92 | -0.1 |
| 5.92 | 0.0 |
| 6.92 | 0.0 |
| 8.92 | 0.0 |

C#CS and CCl (chloromethane), S···Cl

| distance (Å) | interaction energy (kcal/mol) |
| --- | --- |
| 3.39 | -1.5 |
| 3.59 | -3.2 |
| 3.79 | -3.6 |
| 3.99 | -3.4 |
| 4.19 | -2.9 |
| 4.49 | -2.2 |
| 4.79 | -1.6 |
| 5.29 | -1.0 |
| 5.79 | -0.6 |
| 6.79 | -0.2 |
| 7.79 | -0.1 |
| 9.79 | 0.0 |

C/C(Cl)=N/O and Br (hydrogen bromide), N···Br

| distance (Å) | interaction energy (kcal/mol) |
| --- | --- |
| 2.94 | -2.3 |
| 3.14 | -5.1 |
| 3.34 | -5.7 |
| 3.54 | -5.3 |
| 3.74 | -4.6 |
| 4.04 | -3.4 |
| 4.34 | -2.4 |
| 4.84 | -1.3 |
| 5.34 | -0.7 |
| 6.34 | -0.2 |
| 7.34 | -0.1 |
| 9.34 | 0.0 |